Calculated enthalpies of isomers (gas phase, 298.15 K)

C3H6F3NOSi (±0.8 kJ/mol)

isomer: relative enthalpy (kJ/mol)
FC(F)(F)O[C@@H]1N[C@@H]1[SiH3]: 0.0
FC(F)(F)O[C@@H]1N[C@H]1[SiH3]: 0.1

C12H8N6O2 (±1.3 kJ/mol)

C(=N\c1ccccc1Oc1nnno1)/c1ncccn1: 0.0
C(=N/c1ccccc1Oc1nnno1)/c1ncccn1: 8.6

C15H15N3O2S2 (±1.3 kJ/mol)

O=S(=O)(c1ccccc1)c1nncc2c1[C@@H]1NCC[C@@H]1SC2: 0.0
O=S(=O)(c1ccccc1)c1nncc2c1[C@@H]1NCC[C@H]1SC2: 26.7

C15H17N (±1.1 kJ/mol)

N#Cc1ccc([C@@H]2CC[C@H]2C2CCC2)cc1: 0.0
N#Cc1ccc([C@@H]2CC[C@@H]2C2CCC2)cc1: 3.6

C12H10BF3O (±3 kJ/mol)

FC(F)(F)c1ccc(CBc2ccco2)cc1: 0.0
FC(F)(F)c1ccc(BCc2ccco2)cc1: 21.2

C10H22N2O3Si (±3 kJ/mol)

CC(=O)[C@@]1(NCO[Si](C)(C)C)CCOCN1: 0.0
COC(=O)[C@@H]1CC[C@@H](N(N)[Si](C)(C)C)CO1: 105.2
C[Si](C)(C)[C@@H]1CCCC[C@](O)(C[N+](=O)[O-])N1: 285.2

C6H7N5O3 (±1 kJ/mol)

COc1nnnc(/C=N/O)c1/C=N/O: 0.0
COc1nnnc(/C=N/O)c1/C=N\O: 0.6
COc1nnnc(/C=N\O)c1/C=N\O: 4.2
COc1nnnc(/C=N\O)c1/C=N/O: 5.8

C10H13N3SSi (±3 kJ/mol)

C[Si](C)(C)c1cc2cnnnc2cc1S: 0.0
C[Si](C)(C)/C=C/c1nncc2csnc12: 8.1